**Castle cut from copper chloride, Cu24Cl24, computed**

Root-mean-square spreads of the atoms along three axes (Å): as cut 4.4 × 4.0 × 2.7, relaxed 3.3 × 2.8 × 2.2

Energy released: 28.4 eV, ±2%


**Pyramid cut from different solids and heated, 1.5 ps at each temperature**

cut from           atoms       300 K                         700 K                         1100 K                        1600 K                        2200 K
diamond            C10H16      holds its shape               holds its shape               holds its shape               holds its shape               holds its shape
germanium          Ge61H56     holds its shape               holds its shape               holds its shape               holds its shape               holds its shape
germanium          Ge63H58     holds its shape               holds its shape               holds its shape               holds its shape               loses a piece
silicon            H48Si48     holds its shape               holds its shape               holds its shape               holds its shape               holds its shape
germanium          Ge43H44     holds its shape               holds its shape               holds its shape               holds its shape               holds its shape
gold               Au60        bends but holds               bends but holds               bends but holds               rearranges                    loses its order and draws into a ball
silicon carbide    C6H18Si7    holds its shape               holds its shape               holds its shape               holds its shape               holds its shape
potassium bromide  K15Br15     bends but holds               bends but holds               bends but holds               rearranges                    loses its order
germanium          Ge61H56     holds its shape               holds its shape               holds its shape               holds its shape               breaks up
copper             Cu66        loses its shape without heat  loses its shape without heat  loses its shape without heat  loses its shape without heat  loses its shape without heat
germanium          Ge22H28     holds its shape               holds its shape               holds its shape               holds its shape               loses a piece
magnesium oxide    Mg26O26     bends but holds               bends but holds               bends but holds               bends but holds               bends but holds
germanium          Ge13H18     holds its shape               holds its shape               holds its shape               holds its shape               holds its shape
germanium          Ge23H28     holds its shape               holds its shape               holds its shape               holds its shape               holds its shape
magnesium oxide    Mg13O13     bends but holds               rearranges                    rearranges                    rearranges                    rearranges
potassium bromide  K19Br19     holds its shape               holds its shape               bends but holds               loses its order               loses its order
germanium          Ge50H50     holds its shape               holds its shape               holds its shape               holds its shape               holds its shape
lithium fluoride   Li33F33     loses its shape without heat  loses its shape without heat  loses its shape without heat  loses its shape without heat  loses its shape without heat
silicon carbide    C20H42Si18  holds its shape               holds its shape               holds its shape               holds its shape               holds its shape
silver             Ag34        loses its shape without heat  loses its shape without heat  loses its shape without heat  loses its shape without heat  loses its shape without heat
table salt         Na18Cl18    holds its shape               bends but holds               rearranges                    rearranges                    loses its order and sheds a piece
silicon            H56Si54     holds its shape               holds its shape               holds its shape               holds its shape               holds its shape
silicon carbide    C23H44Si21  holds its shape               holds its shape               holds its shape               holds its shape               holds its shape
lithium fluoride   Li13F13     rearranges                    rearranges                    rearranges                    loses its order               loses its order
germanium          Ge43H44     holds its shape               holds its shape               holds its shape               holds its shape               holds its shape
silver             Ag64        holds its shape               bends but holds               bends but holds               loses its order               loses its order
germanium          Ge52H48     holds its shape               holds its shape               holds its shape               holds its shape               holds its shape
magnesium oxide    Mg13O13     bends but holds               bends but holds               bends but holds               rearranges                    loses its order and draws into a ball
silver             Ag44        bends but holds               bends but holds               bends but holds               rearranges                    loses its order
gallium nitride    Ga14N14     bends but holds               loses a piece                 loses a piece                 loses a piece                 loses its order and sheds a piece
silicon            H40Si33     holds its shape               holds its shape               holds its shape               holds its shape               holds its shape


**Snake cut from lithium fluoride, Li19F19**

Root-mean-square spreads of the atoms along three axes (Å): as cut 5.6 × 1.8 × 0.9, relaxed 2.5 × 2.0 × 1.5

Energy released: 31.5 eV, ±2%


**Spider cut from germanium, Ge34H32, heated, 1.5 ps at each temperature**

| temperature (K) | bonds left from before heating | pieces | outcome |
| --- | --- | --- | --- |
| 300 | 100% | 1 | holds its shape |
| 700 | 100% | 1 | holds its shape |
| 1100 | 100% | 1 | holds its shape |
| 1600 | 100% | 1 | holds its shape |
| 2200 | 98% | 1 | holds its shape |